**Torsional energies (computed, isolated molecules, the rest relaxed at each angle, atoms numbered as in the SMILES, hydrogens last, machine-learned potential, ±0.4 kJ/mol)**

N#CCC=N

C2-C3-C4-N5 angle (degrees)	torsional energy (kJ/mol)
0	4.9
15	5.8
30	8.1
45	10.5
60	11.1
75	9.2
90	5.8
105	2.5
120	0.4
135	0.0
150	1.1
165	2.7
180	3.5
195	2.7
210	1.1
225	0.0
240	0.4
255	2.5
270	5.8
285	9.2
300	11.1
315	10.5
330	8.1
345	5.8

CN(C)[C@@H]1COC(=O)[C@@H]1C(F)(F)F

C7-C9-C10-F11 angle (degrees)	torsional energy (kJ/mol)
0	26.0
15	25.4
30	17.2
45	7.5
60	0.8
75	0.0
90	6.2
105	17.6
120	26.3
135	24.8
150	15.9
165	6.2
180	0.3
195	0.4
210	7.6
225	19.1
240	26.7
255	24.3
270	15.6
285	6.4
300	0.5
315	0.1
330	6.4
345	17.4

CC[C@@H]1C=CC2=CC=C[C@@H]21

C1-C2-C3-C4 angle (degrees)	torsional energy (kJ/mol)
0	20.3
15	16.8
30	9.5
45	2.8
60	0.9
75	6.1
90	16.3
105	25.1
120	28.9
135	26.0
150	18.3
165	9.7
180	3.4
195	1.5
210	5.2
225	11.2
240	14.2
255	12.0
270	6.3
285	1.3
300	0.0
315	3.4
330	10.2
345	17.3

N#CCc1ncccn1

C2-C3-C4-N5 angle (degrees)	torsional energy (kJ/mol)
0	1.2
15	1.1
30	0.9
45	0.6
60	0.3
75	0.1
90	0.0
105	0.1
120	0.3
135	0.6
150	0.9
165	1.1
180	1.2
195	1.1
210	0.9
225	0.6
240	0.3
255	0.1
270	0.0
285	0.1
300	0.3
315	0.6
330	0.9
345	1.1